Bond dissociation enthalpy by substituent (calculated, isolated molecules, 298.15 K, ±0.5 kcal/mol):

substituent	molecule	product	bond dissociation enthalpy (kcal/mol)
isopropyl	COc1ncccc1C(C)C	COc1ncc[c]c1C(C)C + [H]	111.5
hydroxymethyl	COc1ncccc1CO	COc1ncc[c]c1CO + [H]	111.8
cyclopropyl	COc1ncccc1C1CC1	COc1ncc[c]c1C1CC1 + [H]	111.8
vinyl	C=Cc1cccnc1OC	C=Cc1[c]ccnc1OC + [H]	112.0
H	2-methoxypyridine (COc1ccccn1)	COc1c[c]ccn1 + [H]	112.3
methyl	COc1ncccc1C	COc1ncc[c]c1C + [H]	112.4
phenyl	COc1ncccc1-c1ccccc1	COc1ncc[c]c1-c1ccccc1 + [H]	112.4
methoxy	COc1cccnc1OC	COc1[c]ccnc1OC + [H]	112.6
benzyl	COc1ncccc1Cc1ccccc1	COc1ncc[c]c1Cc1ccccc1 + [H]	112.7
methylthio	COc1ncccc1SC	COc1ncc[c]c1SC + [H]	113.2
bromo	COc1ncccc1Br	COc1ncc[c]c1Br + [H]	113.6
trifluoromethyl	COc1ncccc1C(F)(F)F	COc1ncc[c]c1C(F)(F)F + [H]	113.9
chloro	COc1ncccc1Cl	COc1ncc[c]c1Cl + [H]	114.1
cyano	COc1ncccc1C#N	COc1ncc[c]c1C#N + [H]	114.2
acetoxy	COc1ncccc1OC(C)=O	COc1ncc[c]c1OC(C)=O + [H]	114.6
acetyl	COc1ncccc1C(C)=O	COc1ncc[c]c1C(C)=O + [H]	114.6
formyl	COc1ncccc1C=O	COc1ncc[c]c1C=O + [H]	114.7
fluoro	COc1ncccc1F	COc1ncc[c]c1F + [H]	115.0
carbamoyl	COc1ncccc1C(N)=O	COc1ncc[c]c1C(N)=O + [H]	115.2
carboxy	COc1ncccc1C(=O)O	COc1ncc[c]c1C(=O)O + [H]	115.3